Calculated tautomeric equilibria (gas phase, 298.15 K, ±0.3 to 0.8 kcal/mol)

| tautomer A | tautomer B | ΔH (A to B) (kcal/mol) | ΔG (A to B) (kcal/mol) |
| --- | --- | --- | --- |
| CC(O)=CC(=O)C(=O)CCl | CC(=O)CC(=O)C(=O)CCl | 3.7 | 2.4 |
| CC(=O)C=C(O)C(O)=CCl | CC(=O)CC(=O)C(=O)CCl | 1.0 | -0.4 |
| CC(O)=CC(=O)C(O)=CCl | CC(=O)CC(=O)C(=O)CCl | 1.9 | 0.1 |
| C=C(O)CC(=O)C(O)=CCl | CC(=O)CC(=O)C(=O)CCl | -13.1 | -14.8 |
| C=C(O)Oc1coc(Br)n1 | CC(=O)Oc1coc(Br)n1 | -26.3 | -27.0 |
| COc1ccc(CSC(O)=C[Si](C)(C)C)cc1 | COc1ccc(CSC(=O)C[Si](C)(C)C)cc1 | -20.8 | -20.6 |
| CC=C1NC(O)=CS1 | CCc1nc(O)cs1 | -25.0 | -24.3 |
| CC=C1NC(=O)CS1 | CCc1nc(O)cs1 | -0.3 | 0.5 |
| CCC1=NC(=O)CS1 | CCc1nc(O)cs1 | 1.0 | 1.4 |
| CC=C1N=C(O)CS1 | CCc1nc(O)cs1 | -8.7 | -8.2 |
| C=CN1CCOC(C(=N)O)C1 | C=CN1CCOC(C(N)=O)C1 | -12.7 | -13.0 |
| C=CN1CCOC(=C(N)O)C1 | C=CN1CCOC(C(N)=O)C1 | -25.9 | -25.6 |
| COCCC(O)C(=O)CCO | COCCC(=O)C(O)CCO | 3.6 | 2.4 |
| COCCC(O)=C(O)CCO | COCCC(=O)C(O)CCO | -6.4 | -7.0 |
| COCC=C(O)C(O)CCO | COCCC(=O)C(O)CCO | -10.3 | -11.1 |
| COCCC(O)C(O)=CCO | COCCC(=O)C(O)CCO | -9.5 | -9.8 |
| [O-][N+](O)=C1CCCCC1C1CC1 | O=[N+]([O-])C1CCCCC1C1CC1 | -13.8 | -13.5 |
| O=C1C=NOC1 | Oc1cnoc1 | -2.8 | -3.2 |
| Brc1cc(C2CC2)[nH]n1 | Brc1cc(C2CC2)n[nH]1 | 0.3 | 0.4 |
| COC(O)=C1COC(C(F)(F)F)C1 | COC(=O)C1COC(C(F)(F)F)C1 | -28.7 | -27.9 |
| C=C(O)c1cc(CC)ccc1C1CC1 | CCc1ccc(C2CC2)c(C(C)=O)c1 | -11.5 | -11.6 |
| OC(O)=C1N=c2ccc(-c3ccccc3)cc2=N1 | O=C(O)c1nc2ccc(-c3ccccc3)cc2[nH]1 | -27.3 | -27.5 |
| O=C(O)c1nc2cc(-c3ccccc3)ccc2[nH]1 | O=C(O)c1nc2ccc(-c3ccccc3)cc2[nH]1 | -0.2 | -0.2 |
| O=C(O)C1N=c2ccc(-c3ccccc3)cc2=N1 | O=C(O)c1nc2ccc(-c3ccccc3)cc2[nH]1 | -36.8 | -36.3 |